## Calculated conformers (isolated molecules, atoms numbered as in the SMILES, hydrogens last, machine-learned potential, ±0.1 kcal/mol)

### CS[C@@H]1C[C@@H](NN)C[C@@H]2CCCNC[C@H]3CCCC[C@@]321

conformer: shape, energy above the lowest (kcal/mol)
- 1: C1-S2-C3-C4 -76°; C4-C5-N6-N7 -166°; C5-N6-N7-H29 -89°; S2 on C3 equatorial; N6 on C5 axial; C10 on C9 equatorial; C19 on C20 axial; C15 on C20 equatorial; C14 on C15 equatorial; C3 on C20 axial; C9 on C20 equatorial, 0.00
- 2: C1-S2-C3-C4 -79°; C4-C5-N6-N7 -169°; C5-N6-N7-H29 86°; S2 on C3 equatorial; N6 on C5 axial; C10 on C9 equatorial; C19 on C20 axial; C15 on C20 equatorial; C14 on C15 equatorial; C3 on C20 axial; C9 on C20 equatorial, 0.70
- 3: C1-S2-C3-C4 -71°; C4-C5-N6-N7 179°; C5-N6-N7-H29 84°, 1.29
- 4: C1-S2-C3-C4 -72°; C4-C5-N6-N7 55°; C5-N6-N7-H29 -88°, 1.76
- 5: C1-S2-C3-C4 -77°; C4-C5-N6-N7 -172°; C5-N6-N7-H29 31°, 2.94

### CS[C@@H]1C[C@@H](NN)C[C@H]2CCCNC[C@@H]3CCCC[C@]231

- 1: C1-S2-C3-C4 -77°; C4-C5-N6-N7 54°; C5-N6-N7-H29 -31°, 0.00
- 2: C1-S2-C3-C4 -79°; C4-C5-N6-N7 -69°; C5-N6-N7-H29 -31°, 1.35
- 3: C1-S2-C3-C4 -139°; C4-C5-N6-N7 -69°; C5-N6-N7-H29 -31°, 1.84
- 4: C1-S2-C3-C4 -68°; C4-C5-N6-N7 -173°; C5-N6-N7-H29 -31°, 2.23
- 5: C1-S2-C3-C4 55°; C4-C5-N6-N7 -73°; C5-N6-N7-H29 -29°, 3.65

### CS[C@@H]1C[C@@H](Nc2nnn[nH]2)[C@]2(C(=O)O)COC[C@H]3[C@@H](O)CC[C@]132

- 1: C1-S2-C3-C4 -65°; C4-C5-N6-C7 -129°; C5-N6-C7-N8 157°; C5-C12-C13-O14 31°; C12-C13-O15-H34 180°; C5 on C12 axial; C13 on C12 equatorial; C20 on C19 equatorial; C23 on C24 axial; C3 on C24 equatorial; hydrogen bond N11-H···O17 2.06 Å, 0.00
- 2: C1-S2-C3-C4 -159°; C4-C5-N6-C7 -152°; C5-N6-C7-N8 -174°; C5-C12-C13-O14 -156°; C12-C13-O15-H34 -180°; C5 on C12 axial; C13 on C12 equatorial; C20 on C19 equatorial; C23 on C24 axial; C3 on C24 equatorial; hydrogen bond N11-H···O17 2.08 Å, 1.09
- 3: C1-S2-C3-C4 48°; C4-C5-N6-C7 -153°; C5-N6-C7-N8 -174°; C5-C12-C13-O14 24°; C12-C13-O15-H34 179°; C5 on C12 axial; C13 on C12 equatorial; C20 on C19 equatorial; C23 on C24 axial; C3 on C24 equatorial; hydrogen bond N11-H···O17 2.09 Å, 2.02
- 4: C1-S2-C3-C4 -161°; C4-C5-N6-C7 -157°; C5-N6-C7-N8 9°; C5-C12-C13-O14 34°; C12-C13-O15-H34 -180°; C5 on C12 axial; C13 on C12 equatorial; C20 on C19 equatorial; C23 on C24 axial; C3 on C24 equatorial; hydrogen bond N6-H···O14 2.17 Å, 3.15
- 5: C1-S2-C3-C4 -71°; C4-C5-N6-C7 -159°; C5-N6-C7-N8 11°; C5-C12-C13-O14 30°; C12-C13-O15-H34 -1°; hydrogen bond N6-H···O14 2.07 Å; hydrogen bond O15-H···O17 1.71 Å, 3.28

### CS[C@@H]1C[C@H](Nc2nnn[nH]2)[C@@]2(C(=O)O)COC[C@H]3[C@H](O)CC[C@@]132

- 1: C1-S2-C3-C4 -70°; C4-C5-N6-C7 76°; C5-N6-C7-N8 9°; C5-C12-C13-O14 144°; C12-C13-O15-H34 -175°, 0.00
- 2: C1-S2-C3-C4 -68°; C4-C5-N6-C7 77°; C5-N6-C7-N8 -144°; C5-C12-C13-O14 -32°; C12-C13-O15-H34 178°; hydrogen bond N6-H···O14 2.17 Å, 0.34
- 3: C1-S2-C3-C4 -66°; C4-C5-N6-C7 122°; C5-N6-C7-N8 -135°; C5-C12-C13-O14 45°; C12-C13-O15-H34 -177°; C5 on C12 equatorial; C13 on C12 axial; C20 on C19 equatorial; C23 on C24 equatorial; C3 on C24 axial; hydrogen bond N11-H···O14 2.02 Å, 0.42
- 4: C1-S2-C3-C4 -66°; C4-C5-N6-C7 116°; C5-N6-C7-N8 -138°; C5-C12-C13-O14 -131°; C12-C13-O15-H34 177°; C5 on C12 equatorial; C13 on C12 axial; C20 on C19 equatorial; C23 on C24 equatorial; C3 on C24 axial, 1.04
- 5: C1-S2-C3-C4 -71°; C4-C5-N6-C7 79°; C5-N6-C7-N8 -146°; C5-C12-C13-O14 -32°; C12-C13-O15-H34 178°; hydrogen bond N6-H···O14 2.17 Å, 1.15

### CS[C@@H]1C[C@@](O)(F)[C@@](C)(F)O[C@@]1(F)C(C)(C)CC#N

- 1: C1-S2-C3-C4 -81°; C4-C5-O6-H26 -178°; O11-C12-C14-C15 -63°; C12-C14-C17-C18 -81°; S2 on C3 equatorial; O6 on C5 equatorial; F7 on C5 axial; C9 on C8 axial; F10 on C8 equatorial; F13 on C12 axial; C14 on C12 equatorial, 0.00
- 2: C1-S2-C3-C4 61°; C4-C5-O6-H26 179°; O11-C12-C14-C15 81°; C12-C14-C17-C18 -177°; S2 on C3 equatorial; O6 on C5 equatorial; F7 on C5 axial; C9 on C8 axial; F10 on C8 equatorial; F13 on C12 axial; C14 on C12 equatorial, 0.14
- 3: C1-S2-C3-C4 57°; C4-C5-O6-H26 180°; O11-C12-C14-C15 64°; C12-C14-C17-C18 57°; S2 on C3 equatorial; O6 on C5 equatorial; F7 on C5 axial; C9 on C8 axial; F10 on C8 equatorial; F13 on C12 axial; C14 on C12 equatorial, 0.52
- 4: C1-S2-C3-C4 -81°; C4-C5-O6-H26 -180°; O11-C12-C14-C15 81°; C12-C14-C17-C18 -178°; S2 on C3 equatorial; O6 on C5 equatorial; F7 on C5 axial; C9 on C8 axial; F10 on C8 equatorial; F13 on C12 axial; C14 on C12 equatorial, 0.86
- 5: C1-S2-C3-C4 67°; C4-C5-O6-H26 179°; O11-C12-C14-C15 -160°; C12-C14-C17-C18 -172°; S2 on C3 equatorial; O6 on C5 equatorial; F7 on C5 axial; C9 on C8 axial; F10 on C8 equatorial; F13 on C12 axial; C14 on C12 equatorial, 1.02

### CS[C@@H]1C[C@@](O)(F)[C@@](C)(F)O[C@]1(F)C(C)(C)CC#N

- 1: C1-S2-C3-C4 -74°; C4-C5-O6-H26 -11°; O11-C12-C14-C15 -175°; C12-C14-C17-C18 -179°; S2 on C3 axial; O6 on C5 axial; F7 on C5 equatorial; C9 on C8 equatorial; F10 on C8 axial; F13 on C12 axial; C14 on C12 equatorial, 0.00
- 2: C1-S2-C3-C4 -85°; C4-C5-O6-H26 5°; O11-C12-C14-C15 70°; C12-C14-C17-C18 -177°; S2 on C3 axial; O6 on C5 axial; F7 on C5 equatorial; C9 on C8 equatorial; F10 on C8 axial; F13 on C12 axial; C14 on C12 equatorial, 0.22
- 3: C1-S2-C3-C4 -80°; C4-C5-O6-H26 -16°; O11-C12-C14-C15 -62°; C12-C14-C17-C18 71°; S2 on C3 axial; O6 on C5 axial; F7 on C5 equatorial; C9 on C8 equatorial; F10 on C8 axial; F13 on C12 axial; C14 on C12 equatorial, 0.72
- 4: C1-S2-C3-C4 -79°; C4-C5-O6-H26 -7°; O11-C12-C14-C15 -171°; C12-C14-C17-C18 81°; S2 on C3 axial; O6 on C5 axial; F7 on C5 equatorial; C9 on C8 equatorial; F10 on C8 axial; F13 on C12 axial; C14 on C12 equatorial, 1.79